**Enthalpies of homolysis, computed (isolated molecules, 298.15 K, some bonds left out, machine-learned potential, ±2 kJ/mol)**

**CC(C)(C)COC(=O)C(O)C=O**

bond: radicals formed, enthalpy of homolysis (kJ/mol)
O-H: CC(C)(C)COC(=O)C([O])C=O + hydrogen atom ([H]), 460
C-H: [CH2]C(C)(C)COC(=O)C(O)C=O + hydrogen atom ([H]), 429
C-O: CC(C)(C)C[O] + O=[C]C(O)C=O, 418
C-H: CC(C)(C)[CH]OC(=O)C(O)C=O + hydrogen atom ([H]), 417
C-O: [CH2]C(C)(C)C + [O]C(=O)C(O)C=O, 391
C-H: CC(C)(C)COC(=O)C(O)[C]=O + hydrogen atom ([H]), 379
C-C: tert-butyl radical (C[C](C)C) + [CH2]OC(=O)C(O)C=O, 373
C-C: methyl radical ([CH3]) + C[C](C)COC(=O)C(O)C=O, 370
C-O: CC(C)(C)COC(=O)[CH]C=O + hydroxyl radical ([OH]), 358
C-H: CC(C)(C)COC(=O)[C](O)C=O + hydrogen atom ([H]), 319
C-C: CC(C)(C)CO[C]=O + O=C[CH]O, 295
C-C: CC(C)(C)COC(=O)[CH]O + formyl radical ([CH]=O), 279

**CC(C)(C)COC(=O)C(O)Cl**

O-H: CC(C)(C)COC(=O)C([O])Cl + hydrogen atom ([H]), 463
C-H: [CH2]C(C)(C)COC(=O)C(O)Cl + hydrogen atom ([H]), 431
C-O: CC(C)(C)C[O] + O=[C]C(O)Cl, 430
C-H: CC(C)(C)[CH]OC(=O)C(O)Cl + hydrogen atom ([H]), 417
C-O: CC(C)(C)COC(=O)[CH]Cl + hydroxyl radical ([OH]), 383
C-H: CC(C)(C)COC(=O)[C](O)Cl + hydrogen atom ([H]), 377
C-C: tert-butyl radical (C[C](C)C) + [CH2]OC(=O)C(O)Cl, 374
C-C: CC(C)(C)CO[C]=O + O[CH]Cl, 370
C-C: methyl radical ([CH3]) + C[C](C)COC(=O)C(O)Cl, 365
C-Cl: CC(C)(C)COC(=O)[CH]O + chlorine atom ([Cl]), 293

**CC(C)(C)COC(=O)C(O)S**

O-H: CC(C)(C)COC(=O)C([O])S + hydrogen atom ([H]), 449
C-H: [CH2]C(C)(C)COC(=O)C(O)S + hydrogen atom ([H]), 429
C-O: CC(C)(C)C[O] + O=[C]C(O)S, 424
C-H: CC(C)(C)[CH]OC(=O)C(O)S + hydrogen atom ([H]), 417
C-C: tert-butyl radical (C[C](C)C) + [CH2]OC(=O)C(O)S, 372
S-H: CC(C)(C)COC(=O)C(O)[S] + hydrogen atom ([H]), 370
C-C: methyl radical ([CH3]) + C[C](C)COC(=O)C(O)S, 365
C-C: CC(C)(C)CO[C]=O + O[CH]S, 358
C-H: CC(C)(C)COC(=O)[C](O)S + hydrogen atom ([H]), 344
C-O: CC(C)(C)COC(=O)[CH]S + hydroxyl radical ([OH]), 338
C-S: CC(C)(C)COC(=O)[CH]O + sulfanyl radical ([SH]), 249